**Computed effects of one substituent (isolated molecules, 298.15 K, ±0.6 kcal/mol)**

Bond dissociation enthalpy

substituent	molecule	product	bond dissociation enthalpy (kcal/mol)
carbamoyl	NC(=O)CNC(=O)c1cccc(F)c1	NC(=O)[CH]NC(=O)c1cccc(F)c1 + [H]	84.5
cyclopropyl	O=C(NCC1CC1)c1cccc(F)c1	O=C(N[CH]C1CC1)c1cccc(F)c1 + [H]	91.9
dimethylamino	CN(C)CNC(=O)c1cccc(F)c1	CN(C)[CH]NC(=O)c1cccc(F)c1 + [H]	92.4
methylsulfonyl	CS(=O)(=O)CNC(=O)c1cccc(F)c1	CS(=O)(=O)[CH]NC(=O)c1cccc(F)c1 + [H]	92.9
ethyl	CCCNC(=O)c1cccc(F)c1	CC[CH]NC(=O)c1cccc(F)c1 + [H]	93.0

substituent	molecule	product	bond dissociation enthalpy (kcal/mol)
amino	NCCCC(=O)O	[CH2]N + [CH2]CC(=O)O	83.0
acetyl	CC(=O)CCCC(=O)O	[CH2]C(C)=O + [CH2]CC(=O)O	85.1
methoxy	COCCCC(=O)O	[CH2]OC + [CH2]CC(=O)O	87.1
isopropyl	CC(C)CCCC(=O)O	[CH2]C(C)C + [CH2]CC(=O)O	89.1
tert-butyl	CC(C)(C)CCCC(=O)O	[CH2]C(C)(C)C + [CH2]CC(=O)O	89.2

Proton affinity

substituent	molecule	product	proton affinity (kcal/mol)
methylthio	CSCSSCOc1ccccc1	CSCS[SH+]COc1ccccc1	191.5
H	CSSCOc1ccccc1	CS[SH+]COc1ccccc1	193.2
silyl	[SiH3]CSSCOc1ccccc1	[SiH3]CS[SH+]COc1ccccc1	193.3
2-thienyl	c1ccc(OCSSCc2cccs2)cc1	c1ccc(OC[SH+]SCc2cccs2)cc1	194.5
4-chlorophenyl	Clc1ccc(CSSCOc2ccccc2)cc1	Clc1ccc(CS[SH+]COc2ccccc2)cc1	194.6